# Conformers of N#CCC(=O)c1cnccn1 (calculated, gas phase, atoms numbered as in the SMILES, hydrogens last, from a machine-learned potential, ±0.4 kJ/mol)

| conformer | shape | relative energy (kJ/mol) |
| --- | --- | --- |
| 1 | C2-C3-C4-O5 -1°; C3-C4-C6-C7 179° | 0.00 |
| 2 | C2-C3-C4-O5 115°; C3-C4-C6-C7 171° | 0.35 |
| 3 | C2-C3-C4-O5 125°; C3-C4-C6-C7 -14° | 22.89 |